Calculated acidities (isolated molecules, 298.15 K, ±0.02 eV)

C#CCc1ccncc1

| ion formed | atom | deprotonation enthalpy (eV) |
| --- | --- | --- |
| [C-]#CCc1ccncc1 | C | 16.214 |

CN(C)C[Si](C)(C)NC(=O)c1oc(Cl)nc1NCCN

| ion formed | atom | deprotonation enthalpy (eV) |
| --- | --- | --- |
| CN(C)C[Si](C)(C)NC(=O)c1oc(Cl)nc1[N-]CCN | N | 14.679 |
| CN(C)C[Si](C)(C)[N-]C(=O)c1oc(Cl)nc1NCCN | N | 14.890 |

O=S(=O)(NC1CCCNCC1)c1cccc2ccnnc12

| ion formed | atom | deprotonation enthalpy (eV) |
| --- | --- | --- |
| O=S(=O)([N-]C1CCCNCC1)c1cccc2ccnnc12 | N | 15.019 |
| O=S(=O)(NC1CCC[N-]CC1)c1cccc2ccnnc12 | N | 16.095 |

O=C(O)CC(=O)OCCO

| ion formed | atom | deprotonation enthalpy (eV) |
| --- | --- | --- |
| O=C([O-])CC(=O)OCCO | O | 14.175 |
| O=C(O)[CH-]C(=O)OCCO | C | 14.307 |
| O=C(O)CC(=O)OCC[O-] | O | 15.734 |

O=CC(CO)CO

| ion formed | atom | deprotonation enthalpy (eV) |
| --- | --- | --- |
| O=C[C-](CO)CO | C | 15.123 |
| O=CC(C[O-])CO | O | 15.339 |

O=C(O)C(CCBr)CC(F)(F)F

| ion formed | atom | deprotonation enthalpy (eV) |
| --- | --- | --- |
| O=C([O-])C(CCBr)CC(F)(F)F | O | 14.325 |
| O=C(O)[C-](CCBr)CC(F)(F)F | C | 15.190 |